Enthalpies of isomers, computed (isolated molecules, 298.15 K, from a machine-learned potential, ±0.2 kcal/mol)

C15H28N2O:

isomer: enthalpy above the lowest of these (kcal/mol)
C#C[C@H]1CCCC[C@@H](N(C)COCCNC)CC1: 0.0
C#C[C@H]1CCCC[C@H](N(C)COCCNC)CC1: 1.2

C10H10ClNO2:

C/N=C(/CC(=O)O)c1ccc(Cl)cc1: 0.0
C/N=C(\CC(=O)O)c1ccc(Cl)cc1: 0.8

C6H6O2S:

C#C[C@H]1C[C@H](S)C(=O)O1: 0.0
C#C[C@H]1C[C@@H](S)C(=O)O1: 0.6

C8H8N2O2:

O=C(O)C/N=C/c1ccncc1: 0.0
O=C(O)C/N=C\c1ccncc1: 4.1